Electron affinities of radicals, calculated (gas phase, 298.15 K, from a machine-learned potential, ±0.02 eV):

| radical | anion | electron affinity (eV) |
| --- | --- | --- |
| [NH]CC1CC1C=Cc1cccs1 | [NH-]CC1CC1C=Cc1cccs1 | 0.983 |
| [NH]CC1CC1C=CCCl | [NH-]CC1CC1C=CCCl | 1.168 |
| [NH]C=CC1CC1Cl | [NH-]C=CC1CC1Cl | 1.519 |
| O=C(O)[CH]C1CC1C=CC1CC1 | O=C(O)[CH-]C1CC1C=CC1CC1 | 1.724 |
| [NH]c1ccc(C=CC2CC2c2ccccc2)cc1 | [NH-]c1ccc(C=CC2CC2c2ccccc2)cc1 | 1.823 |
| [NH]c1ccc(C=CC2CC2CCO)cc1 | [NH-]c1ccc(C=CC2CC2CCO)cc1 | 1.863 |
| O=C(O)[CH]C=CC1CC1F | O=C(O)[CH-]C=CC1CC1F | 1.906 |
| O=C(O)[C]1CC1C=CC1CC1 | O=C(O)[C-]1CC1C=CC1CC1 | 1.916 |
| Nc1ccc(C=CC2CC2CC[O])cc1 | Nc1ccc(C=CC2CC2CC[O-])cc1 | 1.948 |
| O=C(O)[C]1CC1C=CC1CO1 | O=C(O)[C-]1CC1C=CC1CO1 | 1.988 |
| O=C(O)[C]1CC1C=COc1ccccc1 | O=C(O)[C-]1CC1C=COc1ccccc1 | 2.122 |
| [O]C(=O)C=CC1CC1 | O=C([O-])C=CC1CC1 | 3.382 |
| [O]C(=O)CC1CC1C=CC1CC1 | O=C([O-])CC1CC1C=CC1CC1 | 3.468 |
| [O]C(=O)C1CC1C=CC1CC1 | O=C([O-])C1CC1C=CC1CC1 | 3.502 |
| [O]C(=O)C=CC1CC1Cc1ccccc1 | O=C([O-])C=CC1CC1Cc1ccccc1 | 3.582 |
| [O]C(=O)CC=CC1CC1F | O=C([O-])CC=CC1CC1F | 3.610 |
| [O]C(=O)C1CC1C=CC1CO1 | O=C([O-])C1CC1C=CC1CO1 | 3.610 |
| [O]C(=O)C1CC1C=COc1ccccc1 | O=C([O-])C1CC1C=COc1ccccc1 | 3.637 |